Relaxed molecules, computed positions (Å). Atoms in the order of the SMILES, hydrogens last

N1: at (-1.02, 1.34, -1.82)
C2: at (-0.33, 0.46, -1.08)
O3: at (0.56, -0.24, -1.55)
C4: at (-0.67, 0.40, 0.38)
C5: at (-1.04, -0.93, 0.98)
C6: at (0.17, -0.55, 1.20)
C7: at (1.58, -0.84, 1.53)
O8: at (1.98, -1.04, 2.64)
O9: at (2.37, -0.84, 0.46)
H10: at (-1.78, 1.87, -1.43)
H11: at (-0.81, 1.42, -2.80)
H12: at (-1.04, 1.31, 0.83)
H13: at (-1.80, -1.69, 1.01)
H14: at (1.82, -0.69, -0.35)

Bonds of each atom but hydrogen, with their lengths:
N1: C2 1.34, H10 1.01, H11 1.01
C2: N1 1.34, O3 1.23, C4 1.50
O3: C2 1.23
C4: C2 1.50, C5 1.51, C6 1.51, H12 1.08
C5: C4 1.51, C6 1.29, H13 1.08
C6: C4 1.51, C5 1.29, C7 1.48
C7: C6 1.48, O8 1.20, O9 1.33
O8: C7 1.20
O9: C7 1.33, H14 0.99

Double bonds: C2=O3, C5=C6, C7=O8

SMILES: NC(=O)[C@H]1C=C1C(=O)O

---

O1: at (3.25, 2.91, -1.30)
C2: at (2.59, 2.13, -0.66)
O3: at (2.94, 1.65, 0.52)
C4: at (1.23, 1.62, -1.15)
N5: at (0.73, 0.56, -0.29)
C6: at (-0.71, 0.66, -0.02)
C7: at (-1.17, -0.57, 0.71)
C8: at (-1.59, -1.69, -0.01)
C9: at (-1.98, -2.85, 0.65)
C10: at (-1.95, -2.90, 2.04)
C11: at (-1.53, -1.79, 2.77)
C12: at (-1.14, -0.63, 2.10)
C13: at (1.25, 1.22, -2.63)
O14: at (0.66, 0.25, -3.02)
O15: at (1.93, 2.03, -3.44)
H16: at (2.21, 1.03, 0.75)
H17: at (0.57, 2.49, -1.08)
H18: at (0.89, -0.32, -0.76)
H19: at (-1.27, 0.76, -0.95)
H20: at (-0.88, 1.55, 0.59)
H21: at (-1.62, -1.65, -1.09)
H22: at (-2.30, -3.71, 0.09)
H23: at (-2.25, -3.80, 2.56)
H24: at (-1.51, -1.82, 3.85)
H25: at (-0.81, 0.24, 2.66)
H26: at (2.47, 2.63, -2.89)

Bonds of each atom but hydrogen, with their lengths:
O1: C2 1.21
C2: O1 1.21, O3 1.32, C4 1.53
O3: C2 1.32, H16 0.98
C4: C2 1.53, N5 1.45, C13 1.53, H17 1.09
N5: C4 1.45, C6 1.47, H18 1.01
C6: N5 1.47, C7 1.50, H19 1.09, H20 1.09
C7: C6 1.50, C8 1.40, C12 1.39
C8: C7 1.40, C9 1.39, H21 1.08
C9: C8 1.39, C10 1.39, H22 1.07
C10: C9 1.39, C11 1.39, H23 1.08
C11: C10 1.39, C12 1.40, H24 1.08
C12: C7 1.39, C11 1.40, H25 1.09
C13: C4 1.53, O14 1.20, O15 1.33
O14: C13 1.20
O15: C13 1.33, H26 0.98

Double bonds: O1=C2, C13=O14
Aromatic bonds: C7:C8, C7:C12, C8:C9, C9:C10, C10:C11, C11:C12

SMILES: O=C(O)C(NCc1ccccc1)C(=O)O

---

C1: at (-0.96, 1.78, -0.62)
C2: at (-0.92, 0.26, -0.55)
C3: at (-2.32, -0.33, -0.73)
C4: at (-0.33, -0.20, 0.75)
C5: at (0.39, -1.52, 0.85)
C6: at (1.15, -0.23, 1.02)
C7: at (2.17, 0.16, -0.01)
O8: at (3.41, -0.51, 0.20)
H9: at (-1.58, 2.18, 0.19)
H10: at (0.03, 2.21, -0.52)
H11: at (-1.39, 2.13, -1.56)
H12: at (-0.30, -0.11, -1.37)
H13: at (-2.29, -1.42, -0.70)
H14: at (-2.76, -0.02, -1.68)
H15: at (-2.98, 0.01, 0.07)
H16: at (-0.93, 0.06, 1.61)
H17: at (0.22, -2.15, 1.71)
H18: at (0.53, -2.05, -0.08)
H19: at (1.45, 0.01, 2.04)
H20: at (2.40, 1.22, 0.05)
H21: at (1.79, -0.05, -1.01)
H22: at (3.21, -1.44, 0.33)

Bonds of each atom but hydrogen, with their lengths:
C1: C2 1.52, H9 1.10, H10 1.08, H11 1.09
C2: C1 1.52, C3 1.53, C4 1.50, H12 1.09
C3: C2 1.53, H13 1.09, H14 1.09, H15 1.09
C4: C2 1.50, C5 1.51, C6 1.50, H16 1.08
C5: C4 1.51, C6 1.51, H17 1.08, H18 1.08
C6: C4 1.50, C5 1.51, C7 1.50, H19 1.09
C7: C6 1.50, O8 1.42, H20 1.09, H21 1.09
O8: C7 1.42, H22 0.96

SMILES: CC(C)[C@H]1C[C@H]1CO

---

C1: at (-0.82, -1.10, 1.18)
C2: at (0.54, -0.74, 0.60)
C3: at (1.39, -1.98, 0.38)
C4: at (0.41, 0.03, -0.73)
C5: at (-0.34, 1.32, -0.60)
C6: at (-1.76, 1.42, -1.05)
Cl7: at (-1.85, 1.21, -2.83)
N8: at (0.13, 2.40, -0.11)
O9: at (1.46, 2.24, 0.31)
H10: at (-1.41, -0.22, 1.41)
H11: at (-1.38, -1.72, 0.47)
H12: at (-0.70, -1.68, 2.10)
H13: at (1.06, -0.08, 1.31)
H14: at (1.53, -2.53, 1.31)
H15: at (0.91, -2.65, -0.33)
H16: at (2.37, -1.72, -0.02)
H17: at (1.41, 0.25, -1.11)
H18: at (-0.10, -0.60, -1.46)
H19: at (-2.38, 0.64, -0.63)
H20: at (-2.16, 2.40, -0.82)
H21: at (1.68, 3.12, 0.61)

Bonds of each atom but hydrogen, with their lengths:
C1: C2 1.52, H10 1.08, H11 1.10, H12 1.09
C2: C1 1.52, C3 1.52, C4 1.54, H13 1.10
C3: C2 1.52, H14 1.09, H15 1.09, H16 1.09
C4: C2 1.54, C5 1.50, H17 1.09, H18 1.09
C5: C4 1.50, C6 1.49, N8 1.28
C6: C5 1.49, Cl7 1.79, H19 1.08, H20 1.08
Cl7: C6 1.79
N8: C5 1.28, O9 1.40
O9: N8 1.40, H21 0.96

Double bond: C5=N8

SMILES: CC(C)C/C(CCl)=N\O

---

C1: at (-3.03, -0.35, -1.25)
O2: at (-1.97, -1.12, -0.70)
C3: at (-0.77, -0.40, -0.51)
O4: at (-0.41, 0.34, -1.63)
C5: at (0.25, -1.50, -0.20)
N6: at (1.58, -1.00, 0.04)
C7: at (2.41, -0.67, -0.97)
C8: at (3.77, -0.14, -0.58)
O9: at (2.08, -0.79, -2.14)
C10: at (-0.93, 0.54, 0.66)
C11: at (-1.74, 0.49, 1.75)
C12: at (-1.38, 1.61, 2.56)
C13: at (-0.38, 2.24, 1.90)
O14: at (-0.09, 1.60, 0.74)
H15: at (-2.77, 0.01, -2.24)
H16: at (-3.28, 0.49, -0.61)
H17: at (-3.88, -1.03, -1.31)
H18: at (0.31, -0.12, -2.10)
H19: at (-0.09, -2.06, 0.66)
H20: at (0.29, -2.17, -1.06)
H21: at (1.86, -0.78, 0.98)
H22: at (4.52, -0.62, -1.20)
H23: at (4.00, -0.30, 0.47)
H24: at (3.79, 0.93, -0.80)
H25: at (-2.50, -0.25, 1.93)
H26: at (-1.82, 1.91, 3.50)
H27: at (0.19, 3.13, 2.11)

Bonds of each atom but hydrogen, with their lengths:
C1: O2 1.42, H15 1.09, H16 1.09, H17 1.09
O2: C1 1.42, C3 1.41
C3: O2 1.41, O4 1.39, C5 1.53, C10 1.51
O4: C3 1.39, H18 0.98
C5: C3 1.53, N6 1.44, H19 1.08, H20 1.09
N6: C5 1.44, C7 1.35, H21 1.01
C7: N6 1.35, C8 1.51, O9 1.22
C8: C7 1.51, H22 1.09, H23 1.09, H24 1.09
O9: C7 1.22
C10: C3 1.51, C11 1.36, O14 1.35
C11: C10 1.36, C12 1.43, H25 1.08
C12: C11 1.43, C13 1.35, H26 1.08
C13: C12 1.35, O14 1.36, H27 1.08
O14: C10 1.35, C13 1.36

Double bond: C7=O9
Aromatic bonds: C10:C11, C10:O14, C11:C12, C12:C13, C13:O14

SMILES: CO[C@](O)(CNC(C)=O)c1ccco1

---

C1: at (1.49, -1.16, 1.28)
C2: at (0.60, -0.46, 0.28)
C3: at (0.99, 0.98, 0.03)
C4: at (0.28, 1.66, -1.13)
O5: at (-1.14, 1.75, -0.98)
O6: at (-0.75, -0.45, 0.82)
S7: at (-1.82, -1.38, 0.14)
O8: at (-3.02, -1.11, 0.84)
O9: at (-1.32, -2.69, 0.00)
O10: at (-1.87, -0.78, -1.30)
H11: at (1.49, -0.61, 2.23)
H12: at (2.52, -1.20, 0.91)
H13: at (1.14, -2.17, 1.45)
H14: at (0.59, -1.02, -0.66)
H15: at (2.06, 1.02, -0.18)
H16: at (0.83, 1.55, 0.95)
H17: at (0.43, 1.10, -2.05)
H18: at (0.69, 2.66, -1.27)
H19: at (-1.35, 2.10, -0.11)
H20: at (-1.83, 0.21, -1.24)

Bonds of each atom but hydrogen, with their lengths:
C1: C2 1.51, H11 1.10, H12 1.10, H13 1.08
C2: C1 1.51, C3 1.51, O6 1.45, H14 1.09
C3: C2 1.51, C4 1.52, H15 1.09, H16 1.09
C4: C3 1.52, O5 1.43, H17 1.09, H18 1.09
O5: C4 1.43, H19 0.96
O6: C2 1.45, S7 1.57
S7: O6 1.57, O8 1.42, O9 1.41, O10 1.56
O8: S7 1.42
O9: S7 1.41
O10: S7 1.56, H20 0.99

Double bonds: S7=O8, S7=O9

SMILES: C[C@H](CCO)OS(=O)(=O)O

---

C1: at (1.56, 3.09, 0.54)
C2: at (1.39, 1.90, 0.53)
C3: at (1.18, 0.46, 0.53)
C4: at (-0.15, 0.05, -0.07)
O5: at (-0.97, 0.80, -0.51)
C6: at (-0.39, -1.47, -0.09)
O7: at (0.44, -2.23, 0.35)
C8: at (-1.65, -1.90, -0.66)
C9: at (-2.70, -2.26, -1.13)
H10: at (1.71, 4.14, 0.54)
H11: at (1.97, -0.06, -0.02)
H12: at (1.23, 0.05, 1.54)
H13: at (-3.62, -2.58, -1.55)

Bonds of each atom but hydrogen, with their lengths:
C1: C2 1.20, H10 1.06
C2: C1 1.20, C3 1.46
C3: C2 1.46, C4 1.52, H11 1.09, H12 1.09
C4: C3 1.52, O5 1.20, C6 1.54
O5: C4 1.20
C6: C4 1.54, O7 1.21, C8 1.45
O7: C6 1.21
C8: C6 1.45, C9 1.21
C9: C8 1.21, H13 1.06

Double bonds: C4=O5, C6=O7
Triple bonds: C1#C2, C8#C9

SMILES: C#CCC(=O)C(=O)C#C

---

N1: at (2.36, 3.39, 0.75)
C2: at (2.55, 2.37, 1.68)
C3: at (1.90, 1.19, 1.72)
C4: at (0.92, 0.75, 0.76)
C5: at (0.33, -0.46, 0.80)
C6: at (-0.67, -0.98, -0.13)
C7: at (-1.01, -2.33, -0.08)
C8: at (-1.95, -2.88, -0.94)
C9: at (-2.56, -2.05, -1.86)
F10: at (-3.47, -2.57, -2.70)
C11: at (-2.26, -0.70, -1.94)
C12: at (-1.32, -0.17, -1.07)
H13: at (1.97, 3.10, -0.13)
H14: at (3.15, 4.00, 0.63)
H15: at (3.25, 2.62, 2.47)
H16: at (2.13, 0.53, 2.55)
H17: at (0.65, 1.43, -0.04)
H18: at (0.63, -1.14, 1.60)
H19: at (-0.53, -2.97, 0.65)
H20: at (-2.21, -3.93, -0.90)
H21: at (-2.77, -0.09, -2.67)
H22: at (-1.11, 0.89, -1.12)

Bonds of each atom but hydrogen, with their lengths:
N1: C2 1.39, H13 1.01, H14 1.01
C2: N1 1.39, C3 1.35, H15 1.08
C3: C2 1.35, C4 1.44, H16 1.09
C4: C3 1.44, C5 1.35, H17 1.08
C5: C4 1.35, C6 1.46, H18 1.09
C6: C5 1.46, C7 1.39, C12 1.40
C7: C6 1.39, C8 1.39, H19 1.08
C8: C7 1.39, C9 1.38, H20 1.08
C9: C8 1.38, F10 1.34, C11 1.39
F10: C9 1.34
C11: C9 1.39, C12 1.39, H21 1.08
C12: C6 1.40, C11 1.39, H22 1.08

Double bonds: C2=C3, C4=C5
Aromatic bonds: C6:C7, C6:C12, C7:C8, C8:C9, C9:C11, C11:C12

SMILES: N/C=C\C=C\c1ccc(F)cc1